Electron affinities of radicals, computed (gas phase, 298.15 K, from a machine-learned potential, ±1.9 kJ/mol)

radical	anion	electron affinity (kJ/mol)
CC(C)C(F)CC[NH]	CC(C)C(F)CC[NH-]	94